## Calculated bond lengths and angles (gas phase, atoms numbered as in the SMILES, hydrogens last)

### Cc1c(F)c(Cl)c(C(=O)O)c2nscc12

| bond | length (Å) |
| --- | --- |
| C1-C2 | 1.495 |
| C2:C3 | 1.358 |
| C3-F4 | 1.335 |
| C3:C5 | 1.437 |
| C5-Cl6 | 1.708 |
| C5:C7 | 1.379 |
| C7-C8 | 1.512 |
| C8=O9 | 1.200 |
| C8-O10 | 1.334 |
| C7:C11 | 1.438 |
| C11:N12 | 1.341 |
| N12:S13 | 1.624 |
| S13:C14 | 1.681 |
| C14:C15 | 1.386 |
| C15:C2 | 1.424 |
| C15:C11 | 1.429 |
| C1-H16 | 1.090 |
| C1-H17 | 1.090 |
| C1-H18 | 1.085 |
| O10-H19 | 0.978 |
| C14-H20 | 1.077 |

| angle | value (degrees) |
| --- | --- |
| C1-C2-C3 | 123.2 |
| C1-C2-C15 | 121.4 |
| C3-C2-C15 | 115.4 |
| C2-C3-F4 | 118.9 |
| C2-C3-C5 | 124.6 |
| F4-C3-C5 | 116.5 |
| C3-C5-Cl6 | 114.6 |
| C3-C5-C7 | 121.3 |
| Cl6-C5-C7 | 124.1 |
| C5-C7-C8 | 122.5 |
| C5-C7-C11 | 115.6 |
| C8-C7-C11 | 121.8 |
| C7-C8-O9 | 122.9 |
| C7-C8-O10 | 116.4 |

### O=S(=O)(N[C@H]1CCNC1)c1nncs1

| bond | length (Å) |
| --- | --- |
| O1=S2 | 1.425 |
| S2=O3 | 1.422 |
| S2-N4 | 1.594 |
| N4-C5 | 1.467 |
| C5-C6 | 1.538 |
| C6-C7 | 1.544 |
| C7-N8 | 1.469 |
| N8-C9 | 1.460 |
| S2-C10 | 1.780 |
| C10:N11 | 1.299 |
| N11:N12 | 1.369 |
| N12:C13 | 1.301 |
| C13:S14 | 1.715 |
| C9-C5 | 1.523 |
| S14:C10 | 1.716 |
| N4-H15 | 1.012 |
| C5-H16 | 1.087 |
| C6-H17 | 1.088 |
| C6-H18 | 1.086 |
| C7-H19 | 1.088 |
| C7-H20 | 1.095 |
| N8-H21 | 1.010 |
| C9-H22 | 1.099 |
| C9-H23 | 1.087 |
| C13-H24 | 1.078 |

| angle | value (degrees) |
| --- | --- |
| O1-S2-O3 | 122.1 |
| O1-S2-N4 | 109.1 |
| O1-S2-C10 | 104.3 |
| O3-S2-N4 | 107.9 |
| O3-S2-C10 | 106.2 |
| N4-S2-C10 | 106.3 |
| S2-N4-C5 | 122.8 |
| N4-C5-C6 | 110.2 |
| N4-C5-C9 | 109.3 |
| C6-C5-C9 | 102.3 |
| C5-C6-C7 | 104.5 |
| C6-C7-N8 | 103.6 |
| C7-N8-C9 | 105.0 |
| N8-C9-C5 | 99.7 |

### CN1C[C@H](S(N)(=O)=O)[C@H]2CCC[C@]21NN

| bond | length (Å) |
| --- | --- |
| C1-N2 | 1.444 |
| N2-C3 | 1.444 |
| C3-C4 | 1.530 |
| C4-S5 | 1.776 |
| S5-N6 | 1.650 |
| S5=O7 | 1.430 |
| S5=O8 | 1.430 |
| C4-C9 | 1.543 |
| C9-C10 | 1.525 |
| C10-C11 | 1.527 |
| C11-C12 | 1.533 |
| C12-C13 | 1.551 |
| C13-N14 | 1.453 |
| N14-N15 | 1.427 |
| C13-N2 | 1.467 |
| C13-C9 | 1.547 |
| C1-H16 | 1.089 |
| C1-H17 | 1.099 |
| C1-H18 | 1.089 |
| C3-H19 | 1.102 |
| C3-H20 | 1.091 |
| C4-H21 | 1.089 |
| N6-H22 | 1.010 |
| N6-H23 | 1.010 |
| C9-H24 | 1.088 |
| C10-H25 | 1.091 |
| C10-H26 | 1.089 |
| C11-H27 | 1.093 |
| C11-H28 | 1.088 |
| C12-H29 | 1.089 |
| C12-H30 | 1.091 |
| N14-H31 | 1.012 |
| N15-H32 | 1.011 |
| N15-H33 | 1.018 |

| angle | value (degrees) |
| --- | --- |
| C1-N2-C3 | 114.4 |
| C1-N2-C13 | 117.3 |
| C3-N2-C13 | 108.0 |
| N2-C3-C4 | 103.8 |
| C3-C4-S5 | 112.6 |
| C3-C4-C9 | 105.8 |
| S5-C4-C9 | 109.5 |
| C4-S5-N6 | 102.7 |
| C4-S5-O7 | 107.1 |
| C4-S5-O8 | 109.1 |
| N6-S5-O7 | 107.9 |
| N6-S5-O8 | 107.3 |
| O7-S5-O8 | 121.2 |
| C4-C9-C10 | 113.2 |

### CN1C[C@H](S(N)(=O)=O)[C@H]2CCC[C@@]21NN

| bond | length (Å) |
| --- | --- |
| C1-N2 | 1.458 |
| N2-C3 | 1.481 |
| C3-C4 | 1.567 |
| C4-S5 | 1.770 |
| S5-N6 | 1.649 |
| S5=O7 | 1.431 |
| S5=O8 | 1.429 |
| C4-C9 | 1.521 |
| C9-C10 | 1.517 |
| C10-C11 | 1.562 |
| C11-C12 | 1.559 |
| C12-C13 | 1.520 |
| C13-N14 | 1.467 |
| N14-N15 | 1.426 |
| C13-N2 | 1.468 |
| C13-C9 | 1.523 |
| C1-H16 | 1.088 |
| C1-H17 | 1.088 |
| C1-H18 | 1.097 |
| C3-H19 | 1.089 |
| C3-H20 | 1.088 |
| C4-H21 | 1.090 |
| N6-H22 | 1.010 |
| N6-H23 | 1.010 |
| C9-H24 | 1.095 |
| C10-H25 | 1.088 |
| C10-H26 | 1.087 |
| C11-H27 | 1.087 |
| C11-H28 | 1.089 |
| C12-H29 | 1.089 |
| C12-H30 | 1.088 |
| N14-H31 | 1.011 |
| N15-H32 | 1.010 |
| N15-H33 | 1.018 |

| angle | value (degrees) |
| --- | --- |
| C1-N2-C3 | 112.6 |
| C1-N2-C13 | 115.1 |
| C3-N2-C13 | 103.1 |
| N2-C3-C4 | 108.3 |
| C3-C4-S5 | 113.0 |
| C3-C4-C9 | 102.4 |
| S5-C4-C9 | 110.8 |
| C4-S5-N6 | 102.8 |
| C4-S5-O7 | 108.3 |
| C4-S5-O8 | 107.6 |
| N6-S5-O7 | 107.0 |
| N6-S5-O8 | 108.2 |
| O7-S5-O8 | 121.3 |
| C4-C9-C10 | 129.0 |

### CN1C[C@H](S(N)(=O)=O)[C@@H]2CCC[C@]21NN

| bond | length (Å) |
| --- | --- |
| C1-N2 | 1.455 |
| N2-C3 | 1.476 |
| C3-C4 | 1.568 |
| C4-S5 | 1.772 |
| S5-N6 | 1.649 |
| S5=O7 | 1.428 |
| S5=O8 | 1.433 |
| C4-C9 | 1.532 |
| C9-C10 | 1.519 |
| C10-C11 | 1.563 |
| C11-C12 | 1.561 |
| C12-C13 | 1.522 |
| C13-N14 | 1.460 |
| N14-N15 | 1.424 |
| C13-N2 | 1.472 |
| C13-C9 | 1.526 |
| C1-H16 | 1.088 |
| C1-H17 | 1.088 |
| C1-H18 | 1.099 |
| C3-H19 | 1.087 |
| C3-H20 | 1.090 |
| C4-H21 | 1.089 |
| N6-H22 | 1.010 |
| N6-H23 | 1.010 |
| C9-H24 | 1.094 |
| C10-H25 | 1.087 |
| C10-H26 | 1.087 |
| C11-H27 | 1.086 |
| C11-H28 | 1.089 |
| C12-H29 | 1.090 |
| C12-H30 | 1.088 |
| N14-H31 | 1.011 |
| N15-H32 | 1.011 |
| N15-H33 | 1.018 |

| angle | value (degrees) |
| --- | --- |
| C1-N2-C3 | 112.6 |
| C1-N2-C13 | 115.1 |
| C3-N2-C13 | 102.5 |
| N2-C3-C4 | 108.1 |
| C3-C4-S5 | 114.1 |
| C3-C4-C9 | 102.4 |
| S5-C4-C9 | 115.2 |
| C4-S5-N6 | 102.0 |
| C4-S5-O7 | 107.5 |
| C4-S5-O8 | 109.6 |
| N6-S5-O7 | 108.1 |
| N6-S5-O8 | 106.8 |
| O7-S5-O8 | 121.2 |
| C4-C9-C10 | 132.0 |

### CN1C[C@H](S(N)(=O)=O)[C@@H]2CCC[C@@]21NN

| bond | length (Å) |
| --- | --- |
| C1-N2 | 1.448 |
| N2-C3 | 1.452 |
| C3-C4 | 1.523 |
| C4-S5 | 1.773 |
| S5-N6 | 1.650 |
| S5=O7 | 1.431 |
| S5=O8 | 1.429 |
| C4-C9 | 1.534 |
| C9-C10 | 1.537 |
| C10-C11 | 1.525 |
| C11-C12 | 1.525 |
| C12-C13 | 1.539 |
| C13-N14 | 1.459 |
| N14-N15 | 1.462 |
| C13-N2 | 1.463 |
| C13-C9 | 1.570 |
| C1-H16 | 1.088 |
| C1-H17 | 1.089 |
| C1-H18 | 1.098 |
| C3-H19 | 1.089 |
| C3-H20 | 1.100 |
| C4-H21 | 1.090 |
| N6-H22 | 1.010 |
| N6-H23 | 1.010 |
| C9-H24 | 1.088 |
| C10-H25 | 1.088 |
| C10-H26 | 1.091 |
| C11-H27 | 1.089 |
| C11-H28 | 1.093 |
| C12-H29 | 1.089 |
| C12-H30 | 1.092 |
| N14-H31 | 1.016 |
| N15-H32 | 1.018 |
| N15-H33 | 1.014 |

| angle | value (degrees) |
| --- | --- |
| C1-N2-C3 | 114.9 |
| C1-N2-C13 | 115.7 |
| C3-N2-C13 | 107.6 |
| N2-C3-C4 | 100.9 |
| C3-C4-S5 | 114.7 |
| C3-C4-C9 | 103.5 |
| S5-C4-C9 | 115.1 |
| C4-S5-N6 | 101.9 |
| C4-S5-O7 | 109.8 |
| C4-S5-O8 | 107.4 |
| N6-S5-O7 | 106.5 |
| N6-S5-O8 | 108.3 |
| O7-S5-O8 | 121.3 |
| C4-C9-C10 | 117.4 |